## Reaction thermochemistry (calculated, gas phase, 298.15 K, ±0.7 kcal/mol)

reaction	type	ΔH (kcal/mol)
O=C(O)C(O)C(=O)OCCO + ClCl (chlorine) = O=C(O)C(O)(Cl)C(=O)OCCO + Cl (hydrogen chloride)	chlorination of a saturated carbon	-25.4